**Reaction energies, computed (gas phase, 298.15 K, ±3 kJ/mol)**

reaction	reaction enthalpy (kJ/mol)
CS(=O)(=O)CC(=O)CS + hydroxylamine, NO -> CS(=O)(=O)CC(CS)=NO + water, O	-53.3
CS(=O)(=O)CC(=O)CS + chlorine, ClCl -> CS(=O)(=O)CC(=O)C(S)Cl + hydrogen chloride, Cl	-104.6
CS(=O)(=O)CC(=O)CS + methane, C -> CC(=O)CS + dimethyl sulfone, CS(C)(=O)=O	7.7
CS(=O)(=O)CC(=O)CS + water, O -> CS(=O)(=O)CC(O)(O)CS	-40.9
CC(=O)CSC(=O)CCC#N + water, O -> CC(=O)CSC(=O)CCC(N)=O	-84.2
CC(=O)CSC(=O)CCC#N + methane, C -> CC(=O)CSC=O + CCCC#N	36.8
CC(=O)CSC(=O)CCC#N + hydrogen peroxide, OO -> CC(=O)CS(=O)C(=O)CCC#N + water, O	-176.7
CC(=O)CSC(=O)CCC#N + chlorine, ClCl -> CC(=O)CSC(=O)C(Cl)CC#N + hydrogen chloride, Cl	-106.7
N#CCCC(O)(O)Cc1ccccc1 + nitric acid, O[N+](=O)[O-] -> N#CCCC(O)(O)Cc1ccc([N+](=O)[O-])cc1 + water, O	-127.2
N#CCCC(O)(O)Cc1ccccc1 + chlorine, ClCl -> N#CC(Cl)CC(O)(O)Cc1ccccc1 + hydrogen chloride, Cl	-97.6
N#CCCC(O)(O)Cc1ccccc1 + chlorine, ClCl -> N#CCCC(O)(O)Cc1cccc(Cl)c1 + hydrogen chloride, Cl	-119.0
N#CCCC(O)(O)Cc1ccccc1 -> N#CCCC(O)=Cc1ccccc1 + water, O	59.8
C=C(C)COC(=O)C=CSC + hydrogen bromide, Br -> C=C(C)COC(=O)CC(Br)SC	-48.2
C=C(C)COC(=O)C=CSC + hydrogen chloride, Cl -> CSC=CC(=O)OCC(C)(C)Cl	-68.3
C=C(C)COC(=O)C=CSC + water, O -> CSC=CC(=O)OCC(C)CO	-26.1
C=C(C)COC(=O)C=CSC + water, O -> CSC=CC(=O)OCC(C)(C)O	-55.2
CS(=O)(=O)c1ccc(N)cc1 + nitric acid, O[N+](=O)[O-] -> CS(=O)(=O)c1ccc(N)cc1[N+](=O)[O-] + water, O	-97.4
CS(=O)(=O)c1ccc(N)cc1 + nitric acid, O[N+](=O)[O-] -> CS(=O)(=O)c1ccc(N)c([N+](=O)[O-])c1 + water, O	-126.3
CS(=O)(=O)c1ccc(N)cc1 + chlorine, ClCl -> CS(=O)(=O)c1ccc(N)c(Cl)c1 + hydrogen chloride, Cl	-123.8
CS(=O)(=O)c1ccc(N)cc1 + chlorine, ClCl -> Nc1ccc(S(=O)(=O)CCl)cc1 + hydrogen chloride, Cl	-98.6
COC(=O)c1ccnc(C(C)C)n1 + nitric acid, O[N+](=O)[O-] -> COC(=O)c1cc([N+](=O)[O-])nc(C(C)C)n1 + water, O	-110.2
COC(=O)c1ccnc(C(C)C)n1 + water, O -> CC(C)c1nccc(C(=O)O)n1 + methanol, CO	8.9
COC(=O)c1ccnc(C(C)C)n1 + chlorine, ClCl -> COC(=O)c1cc(Cl)nc(C(C)C)n1 + hydrogen chloride, Cl	-128.2
COC(=O)c1ccnc(C(C)C)n1 + nitric acid, O[N+](=O)[O-] -> COC(=O)c1nc(C(C)C)ncc1[N+](=O)[O-] + water, O	-91.0
ClC1CNC(Cl)C(Cl)C1 -> ClC1=CCC(Cl)CN1 + hydrogen chloride, Cl	63.7
ClC1CNC(Cl)C(Cl)C1 -> ClC1C=CCNC1Cl + hydrogen chloride, Cl	69.2
ClC1CNC(Cl)C(Cl)C1 + chlorine, ClCl -> ClC1CNC(Cl)C(Cl)C1Cl + hydrogen chloride, Cl	-93.5
ClC1CNC(Cl)C(Cl)C1 + water, O -> OC1NCC(Cl)CC1Cl + hydrogen chloride, Cl	12.3
CC(=O)c1c(N)nn(B(O)O)c1C=O + methane, C -> ethane, CC + Nc1nn(B(O)O)c(C=O)c1C=O	27.7
CC(=O)c1c(N)nn(B(O)O)c1C=O + methanol, CO -> COC(C)(O)c1c(N)nn(B(O)O)c1C=O	-38.2
CC(=O)c1c(N)nn(B(O)O)c1C=O + methanol, CO -> COC(O)c1c(C(C)=O)c(N)nn1B(O)O	-40.5
CC(=O)c1c(N)nn(B(O)O)c1C=O + hydroxylamine, NO -> CC(=NO)c1c(N)nn(B(O)O)c1C=O + water, O	-47.7
FC(F)(F)c1ncccc1Br + chlorine, ClCl -> FC(F)(F)c1nccc(Cl)c1Br + hydrogen chloride, Cl	-110.9
FC(F)(F)c1ncccc1Br + chlorine, ClCl -> FC(F)(F)c1ncc(Cl)cc1Br + hydrogen chloride, Cl	-114.8
FC(F)(F)c1ncccc1Br + nitric acid, O[N+](=O)[O-] -> O=[N+]([O-])c1ccnc(C(F)(F)F)c1Br + water, O	-82.8
FC(F)(F)c1ncccc1Br + nitric acid, O[N+](=O)[O-] -> O=[N+]([O-])c1cnc(C(F)(F)F)c(Br)c1 + water, O	-105.4
CC(=O)CCC(=O)OC(C)CF + water, O -> CC(CF)OC(=O)CCC(C)(O)O	-23.6
CC(=O)CCC(=O)OC(C)CF + hydrogen cyanide, C#N -> CC(CF)OC(=O)CCC(C)(O)C#N	-40.4
CC(=O)CCC(=O)OC(C)CF + methane, C -> CC(CF)OC=O + CCCC(C)=O	47.4
CC(=O)CCC(=O)OC(C)CF + hydrogen, [H][H] -> CC(O)CCC(=O)OC(C)CF	-55.3
CC(C)(C)c1ccc2cccc(S(C)(=O)=O)c2c1 + chlorine, ClCl -> CC(C)(C)c1ccc2c(Cl)ccc(S(C)(=O)=O)c2c1 + hydrogen chloride, Cl	-120.8
CC(C)(C)c1ccc2cccc(S(C)(=O)=O)c2c1 + chlorine, ClCl -> CC(C)(C)c1ccc2ccc(Cl)c(S(C)(=O)=O)c2c1 + hydrogen chloride, Cl	-86.6
CC(C)(C)c1ccc2cccc(S(C)(=O)=O)c2c1 + nitric acid, O[N+](=O)[O-] -> CC(C)(C)c1ccc2cc([N+](=O)[O-])cc(S(C)(=O)=O)c2c1 + water, O	-121.2
CC(C)(C)c1ccc2cccc(S(C)(=O)=O)c2c1 + nitric acid, O[N+](=O)[O-] -> CC(C)(C)c1ccc2cccc(S(C)(=O)=O)c2c1[N+](=O)[O-] + water, O	-40.0
O=CC(CCCl)C(F)(F)F + hydrogen, [H][H] -> OCC(CCCl)C(F)(F)F	-78.5
O=CC(CCCl)C(F)(F)F + hydrogen cyanide, C#N -> N#CC(O)C(CCCl)C(F)(F)F	-47.1
O=CC(CCCl)C(F)(F)F + water, O -> OC(O)C(CCCl)C(F)(F)F	-27.5
O=CC(CCCl)C(F)(F)F + hydrogen peroxide, OO -> O=C(O)C(CCCl)C(F)(F)F + water, O	-364.7